## Computed vibrations (gas phase, harmonic)

### C#C/C=C\[C@H]1C[C@@H]1CCO, C9H12O

Frequencies (harmonic, cm-1): 40, 77, 97, 122, 158, 210, 272, 320, 341, 372, 401, 406, 513, 560, 622, 659, 678, 743, 786, 850, 865, 898, 918, 959, 976, 993, 1028, 1061, 1086, 1104, 1122, 1153, 1170, 1226, 1231, 1254, 1271, 1326, 1356, 1385, 1418, 1423, 1457, 1476, 1501, 1515, 1660, 2154, 3004, 3025, 3075, 3099, 3139, 3144, 3158, 3175, 3194, 3232, 3462, 3815
Zero-point energy: 5.067 eV
Entropy at 298.15 K (vibrations below 60 cm^-1 counted as 60): 425.4 J/(mol K)
Rotational constants (GHz): 1.606, 1.084, 0.712

### C#C/C=C\[C@H]1C[C@H]1Cc1ccccc1, C14H14

Frequencies (harmonic, cm-1): 9, 19, 60, 100, 130, 154, 228, 244, 292, 319, 350, 385, 410, 447, 484, 585, 600, 615, 627, 650, 671, 709, 745, 754, 800, 817, 836, 860, 876, 910, 938, 968, 979, 989, 1005, 1005, 1018, 1020, 1051, 1064, 1104, 1138, 1146, 1171, 1172, 1202, 1223, 1230, 1254, 1269, 1304, 1340, 1350, 1372, 1427, 1453, 1481, 1491, 1500, 1534, 1631, 1653, 1662, 2153, 3031, 3067, 3137, 3154, 3166, 3167, 3180, 3180, 3190, 3190, 3200, 3207, 3232, 3461
Zero-point energy: 6.357 eV
Entropy at 298.15 K (vibrations below 60 cm^-1 counted as 60): 472.1 J/(mol K)
Rotational constants (GHz): 1.033, 0.449, 0.341

### C#C/C=C/[C@H]1C[C@H]1N(C)C, C9H13N

Frequencies (harmonic, cm-1): 57, 77, 112, 134, 177, 231, 254, 264, 308, 333, 351, 382, 453, 507, 529, 604, 615, 653, 769, 843, 850, 881, 939, 988, 996, 1028, 1052, 1058, 1070, 1125, 1129, 1137, 1186, 1203, 1224, 1259, 1275, 1320, 1323, 1396, 1417, 1441, 1468, 1491, 1495, 1504, 1506, 1521, 1680, 2155, 2946, 2951, 3044, 3079, 3080, 3128, 3129, 3146, 3159, 3166, 3186, 3243, 3463
Zero-point energy: 5.362 eV
Entropy at 298.15 K (vibrations below 60 cm^-1 counted as 60): 430.6 J/(mol K)
Rotational constants (GHz): 2.510, 0.652, 0.570

### C#C/C=C\[C@H]1C[C@@H]1N(C)C, C9H13N

Frequencies (harmonic, cm-1): 29, 76, 103, 136, 180, 245, 254, 283, 306, 321, 361, 395, 464, 490, 566, 612, 652, 678, 750, 799, 854, 915, 940, 962, 978, 999, 1055, 1066, 1082, 1114, 1125, 1133, 1167, 1201, 1223, 1256, 1269, 1310, 1323, 1407, 1440, 1450, 1466, 1491, 1498, 1504, 1507, 1521, 1666, 2154, 2946, 2950, 3040, 3078, 3079, 3127, 3128, 3146, 3156, 3189, 3190, 3243, 3462
Zero-point energy: 5.363 eV
Entropy at 298.15 K (vibrations below 60 cm^-1 counted as 60): 429.2 J/(mol K)
Rotational constants (GHz): 2.440, 0.695, 0.604

### C#C/C=C/[C@H]1C[C@H]1OC, C8H10O

Frequencies (harmonic, cm-1): 63, 107, 116, 147, 182, 228, 274, 314, 362, 429, 496, 525, 605, 630, 655, 771, 832, 844, 892, 968, 987, 1007, 1051, 1063, 1102, 1128, 1165, 1189, 1190, 1226, 1268, 1277, 1322, 1391, 1412, 1476, 1499, 1501, 1516, 1680, 2157, 3008, 3072, 3115, 3148, 3151, 3160, 3166, 3177, 3248, 3464
Zero-point energy: 4.262 eV
Entropy at 298.15 K (vibrations below 60 cm^-1 counted as 60): 404.6 J/(mol K)
Rotational constants (GHz): 3.008, 0.840, 0.708